**Calculated isomers (isolated molecules, 298.15 K, from a machine-learned potential, ±0.008 eV)**

C4H5N3:

isomer	ΔH relative to the lowest isomer listed (eV)
C=C/C=C/N=[N+]=[N-]	0.000
C=C/C=C\N=[N+]=[N-]	0.001

C7H13NO3S:

isomer	ΔH relative to the lowest isomer listed (eV)
C[S@@](=O)N[C@H](C(=O)O)C1CCC1	0.000
C[S@@](=O)N[C@@H](C(=O)O)C1CCC1	0.015